Distorted molecules: calculated positions (Å) and forces (kJ/mol/Å, ±0.9); atoms in the order of the SMILES, hydrogens last

# Cc1ccc(-c2cc(F)on2)cc1

Energy above the relaxed shape: 234.7 kJ/mol

C1: at (-3.470, 0.992, -0.120); force (-331.9, 78.5, 222.3)
C2: at (-2.055, 0.588, 0.063); force (-632.5, 77.7, -832.3)
C3: at (-1.439, 0.279, -1.119); force (201.2, -97.9, -42.5)
C4: at (-0.133, -0.122, -0.989); force (287.1, -32.0, -163.3)
C5: at (0.647, -0.132, 0.192); force (-308.0, 42.3, 110.1)
C6: at (2.060, -0.520, 0.303); force (-392.4, 33.8, -203.0)
C7: at (2.812, -0.948, -0.802); force (374.0, -72.8, 274.8)
C8: at (4.030, -1.217, -0.139); force (-863.7, 346.5, 218.8)
F9: at (5.128, -1.539, -0.447); force (666.7, -217.3, -209.9)
O10: at (3.884, -0.863, 1.181); force (274.3, -161.2, -57.3)
N11: at (2.618, -0.539, 1.449); force (-5.5, 85.5, 90.0)
C12: at (-0.181, 0.190, 1.309); force (354.0, -109.6, 35.9)
C13: at (-1.500, 0.471, 1.165); force (209.3, 129.3, 1013.7)
H14: at (-4.092, 0.723, 0.856); force (114.6, 57.0, -180.6)
H15: at (-3.610, 2.094, -0.240); force (37.3, -61.6, 21.2)
H16: at (-4.084, 0.580, -0.953); force (100.9, -19.4, 37.3)
H17: at (-1.874, 0.236, -2.112); force (-28.1, 26.8, 39.7)
H18: at (0.436, -0.364, -1.898); force (-42.2, -2.5, 12.6)
H19: at (2.621, -1.161, -1.795); force (-61.0, -8.0, -148.2)
H20: at (0.270, 0.164, 2.305); force (-19.0, 9.0, -33.7)
H21: at (-2.012, 0.845, 2.160); force (64.9, -104.0, -205.6)

Bond to hydrogen, length, relaxed length, force on H away from its neighbour:
C1–H14 1.188 1.088 -221.2
C1–H15 1.117 1.091 -67.7
C1–H16 1.114 1.088 -76.3
C3–H17 1.085 1.082 -26.1
C4–H18 1.099 1.081 -31.7
C7–H19 1.033 1.072 155.3
C12–H20 1.094 1.081 -38.7
C13–H21 1.180 1.081 -234.5

# O=COCCS

Energy above the relaxed shape: 393.1 kJ/mol

O1: at (-0.273, 2.040, -0.654); force (685.0, 117.5, -1190.5)
C2: at (-0.863, 1.737, 0.204); force (-629.9, 711.5, 1372.4)
O3: at (-1.159, 0.763, 0.936); force (-17.1, -534.2, -213.8)
C4: at (-0.632, -0.325, 0.053); force (68.9, -573.3, 1234.8)
C5: at (0.814, -0.497, 0.397); force (-113.1, -607.9, 173.1)
S6: at (1.505, -2.081, -0.547); force (-40.9, 57.0, 233.2)
H7: at (-1.093, 2.663, 1.018); force (-44.5, -109.4, -148.3)
H8: at (-0.794, -0.349, -0.852); force (-191.3, 98.0, -868.8)
H9: at (-1.103, -1.349, 0.486); force (48.8, 239.4, -97.8)
H10: at (1.326, 0.222, 0.029); force (363.4, 471.4, -200.3)
H11: at (1.137, -0.753, 1.474); force (-104.6, 58.5, -162.3)
H12: at (1.360, -1.695, -1.766); force (-24.9, 71.6, -131.8)

Bond to hydrogen, length, relaxed length, force on H away from its neighbour:
C2–H7 1.254 1.093 -168.9
C4–H8 0.920 1.088 886.1
C4–H9 1.207 1.085 -257.1
C5–H10 0.956 1.087 626.1
C5–H11 1.153 1.088 -193.9
S6–H12 1.287 1.338 149.1